Computed geometry (gas phase, Å, at the energy minimum)

16
C6H7ClO2
H -0.0424 1.9726 -0.3476
H 2.0817 -1.1034 -2.2779
C -1.3464 2.8500 1.0612
C -0.3204 -0.6588 0.5368
C 0.6374 -0.7735 -0.5901
H -1.2212 3.8588 0.6979
O 2.0300 -2.0442 -2.0623
H -1.5703 0.3712 1.8298
C -0.8898 0.4755 0.9922
H -2.0087 2.7000 1.9036
Cl -0.7333 -2.1536 1.3241
O 1.0273 0.2011 -1.2057
C 1.1445 -2.1426 -0.9881
H 0.2864 -2.7722 -1.2419
C -0.7041 1.8207 0.4895
H 1.6292 -2.6018 -0.1216

Structure: C=C/C=C(/Cl)C(=O)CO

27
C10H14ClNO
H -1.4028 1.2183 1.1596
C -0.2152 0.5505 -2.4415
H -0.2867 -2.6101 3.1775
N 1.8395 -1.2572 0.9647
C -0.6583 2.9402 -3.1124
Cl 1.9598 -2.4679 3.8300
C 0.6411 -2.5353 2.6200
H 1.1449 -0.1143 3.2141
H 0.1544 -1.4572 -1.7831
H 0.8088 -3.4231 2.0196
H 1.8603 -0.4187 0.3987
C -1.0737 1.0260 0.1479
C -0.6244 -0.2503 -0.1924
H 0.1145 0.3518 -3.4534
H -1.4748 -1.3145 1.4579
H 2.6565 -1.2620 1.5621
C -0.1957 -0.4730 -1.4995
O 0.4353 -0.1353 2.5641
H -1.4501 3.0273 -0.5117
C -0.5865 -1.3558 0.8271
H 0.2937 3.4727 -3.0992
H -0.5700 -2.3200 0.3189
H -0.8092 2.5581 -4.1204
C 0.6352 -1.2854 1.7496
C -1.0918 2.0456 -0.7950
H -1.4435 3.6634 -2.8993
C -0.6613 1.8263 -2.1038

Structure: Cc1ccc(C[C@@](N)(O)CCl)cc1

18
C6H7ClF2O2
C -0.3666 -0.2856 -0.2444
F -3.6196 -1.7950 -1.0844
C -2.6704 -0.8198 -1.0635
C 2.0556 1.4090 -0.1966
F -3.2675 0.3039 -0.5857
Cl 3.5743 2.2825 0.1604
H -1.2165 -2.2269 -0.4213
H 3.1573 1.0612 1.9113
C -1.5535 -1.2264 -0.1427
C 1.6418 0.5045 0.9406
C 0.5271 -0.2576 0.8998
H -2.3497 -0.6239 -2.0823
O -0.1882 0.3707 -1.2625
H 2.2111 0.8381 -1.1048
H -1.9347 -1.2767 0.8764
H 1.2895 2.1502 -0.3947
O 2.4081 0.4602 2.0324
H 0.3019 -0.8684 1.7621

Structure: O=C(/C=C(/O)CCl)CC(F)F

21
C8H8N2O3
C -2.3945 -2.5401 -0.5747
H 3.1836 1.2323 -0.2952
O -3.6695 -2.7838 -0.2391
H -1.7739 -3.4278 -0.4648
H -4.1544 -1.9604 -0.3753
O 3.3677 2.9575 1.3421
C 2.1471 1.0150 -0.0929
C -0.5356 0.5054 0.4802
C 0.1074 -0.2176 -0.5195
H -0.3344 2.0521 1.9763
H -1.5758 0.3081 0.6900
H -0.0629 -2.2345 -1.1890
N -2.0018 -1.4079 -0.9668
C 0.1472 1.4805 1.1989
C -0.6021 -1.2869 -1.3153
C 1.4507 0.0470 -0.7974
O 1.6022 3.3314 2.5395
H -0.5386 -1.0226 -2.3727
H 1.9572 -0.5118 -1.5738
C 1.4770 1.7174 0.8989
N 2.2035 2.7465 1.6506

Structure: O=[N+]([O-])c1ccc(C/N=C/O)cc1

21
C8H8N2O3
H 1.6193 -0.7917 0.6670
H -2.2053 -4.6851 1.0301
H -1.4812 -1.7048 -0.6997
C 1.7465 1.2468 -0.0017
C 1.0868 0.0493 0.2509
H 2.7972 1.3690 0.2081
H -2.0202 0.9050 -0.7887
C 1.0282 2.3030 -0.5348
C -0.2699 -0.0832 -0.0292
N -0.1614 -2.4029 0.7748
O 2.9138 3.6287 -0.5567
O -2.0122 -3.7772 0.7866
C -0.9650 1.0023 -0.5679
H -0.1128 -4.3359 1.4152
N 1.7174 3.5699 -0.8010
O 1.0543 4.4934 -1.2512
H -0.8471 3.0510 -1.2398
C -1.0202 -1.3643 0.2319
H -1.8461 -1.1610 0.9198
C -0.3252 2.2037 -0.8248
C -0.6968 -3.5161 1.0113

Structure: O=[N+]([O-])c1ccc(C/N=C\O)cc1

23
C11H8ClNO2
O -3.3629 -1.1929 -0.7253
C -3.5775 -0.1964 -1.3297
H -2.7135 0.6159 -3.0614
O -1.6923 1.2120 0.5343
H -2.7851 1.7233 -1.7021
C 1.4055 -0.4674 -0.2917
H 1.2451 -0.6830 -1.3376
C 1.8411 0.0725 2.4083
Cl -5.2436 0.3705 -1.5944
C -1.1508 0.3028 -1.5936
H -0.1226 0.9472 2.3752
N 5.0565 -1.2754 2.7582
H 2.0227 0.2728 3.4538
C 0.4244 0.1803 0.4588
C -0.8777 0.6125 -0.1351
C 4.0582 -0.9618 2.2622
C 0.6503 0.4466 1.8109
C -2.5611 0.6970 -1.9844
C 2.8210 -0.5732 1.6481
H 3.3684 -1.3453 -0.2781
H -0.9852 -0.7603 -1.7705
C 2.6043 -0.8441 0.2973
H -0.4254 0.8462 -2.2032

Structure: N#Cc1ccc(C(=O)CCC(=O)Cl)cc1